Isomers (calculated, isolated molecules, 298.15 K)

C9H18N2O3 (±0.2 kcal/mol):

isomer: enthalpy above the lowest of these (kcal/mol)
C[C@@H]1[C@@H](N)C[C@H]2[C@H](O)NCO[C@@]12CO: 0.0
C[C@@H]1[C@@H](N)C[C@H]2[C@@H](O)NCO[C@@]12CO: 2.3
C[C@@H]1[C@@H](N)C[C@H]2[C@H](O)NCO[C@]12CO: 4.5
C[C@@H]1[C@H](N)C[C@@H]2[C@@H](O)NCO[C@@]12CO: 4.5

C9H12N4O2S (±0.7 kcal/mol):

O=C(Nc1ncn[nH]1)[C@@H]1C[C@H]2OCSC[C@H]21: 0.0
O=C(N[C@@H]1C[C@@H]1CS)c1cn[nH]c1/C=N\O: 38.5

C5H9NO4S2 (±0.5 kcal/mol):

C[S@@](=O)C[C@](O)(C#N)S(C)(=O)=O: 0.0
C[S@@](=O)CC(=O)/N=C/S(C)(=O)=O: 6.1
C#CCS(=O)(=O)NCS(C)(=O)=O: 19.3
C[S@@](=O)/C=N\OC(=O)C[S@@](C)=O: 39.4

C6H10FNO2 (±0.5 kcal/mol):

C=C[C@@H](F)OC(=O)CCN: 0.0
N#C[C@@](O)(CCO)CCF: 3.0
C=C[C@@H](CF)OC(=O)CN: 5.5
C=C[C@@H](CN)OC(=O)CF: 8.7

C9H13ClOS (±0.5 kcal/mol):

COC[C@@H](Cl)CCc1cccs1: 0.0
COCCC[C@@H](Cl)c1cccs1: 1.9

C17H21F3O2 (±0.3 kcal/mol):

FC(F)(F)O[C@@H]1[C@@H](COc2ccccc2)C[C@H]2CCCC[C@@H]21: 0.0
FC(F)(F)O[C@@H]1[C@@H](COc2ccccc2)C[C@H]2CCCC[C@H]21: 0.2
FC(F)(F)O[C@@H]1[C@@H](COc2ccccc2)C[C@@H]2CCCC[C@H]21: 1.1
FC(F)(F)O[C@@H]1[C@H](COc2ccccc2)C[C@@H]2CCCC[C@@H]21: 3.2

C4H4O2 (±0.3 kcal/mol):

CC(=O)C=C=O: 0.0
CC(=C=O)C=O: 5.1
C=C=CC(=O)O: 9.3
O=CC=C=CO: 33.6

C10H14O (±0.2 kcal/mol):

O=C[C@@H]1CCC=C[C@H]1C1CC1: 0.0
O=C[C@@H]1CCC=C[C@@H]1C1CC1: 0.6